Calculated bond lengths and angles (gas phase, atoms numbered as in the SMILES, hydrogens last)

C=C(C)CN=[N+]=[N-]

bond: length (Å)
C1=C2: 1.334
C2-C3: 1.498
C2-C4: 1.501
C4-N5: 1.485
N5=N6: 1.234
N6=N7: 1.135

angle: value (degrees)
C1-C2-C3: 123.2
C1-C2-C4: 120.4
C3-C2-C4: 116.4
C2-C4-N5: 112.0
C4-N5-N6: 113.0
N5-N6-N7: 174.3

C=CCCN=[N+]=[N-]

bond: length (Å)
C1=C2: 1.331
C2-C3: 1.496
C3-C4: 1.526
C4-N5: 1.474
N5=N6: 1.232
N6=N7: 1.135

angle: value (degrees)
C1-C2-C3: 124.2
C2-C3-C4: 112.3
C3-C4-N5: 111.9
C4-N5-N6: 114.8
N5-N6-N7: 173.3

CC#CCN=[N+]=[N-]

bond: length (Å)
C1-C2: 1.459
C2#C3: 1.206
C3-C4: 1.460
C4-N5: 1.481
N5=N6: 1.234
N6=N7: 1.134

angle: value (degrees)
C1-C2-C3: 179.5
C2-C3-C4: 176.7
C3-C4-N5: 113.3
C4-N5-N6: 113.7
N5-N6-N7: 173.8

CC(C)(C)CN=[N+]=[N-]

bond: length (Å)
C1-C2: 1.526
C2-C3: 1.526
C2-C4: 1.526
C2-C5: 1.524
C5-N6: 1.477
N6=N7: 1.230
N7=N8: 1.136

angle: value (degrees)
C1-C2-C3: 109.8
C1-C2-C4: 109.7
C1-C2-C5: 107.4
C3-C2-C4: 110.0
C3-C2-C5: 109.9
C4-C2-C5: 109.9
C2-C5-N6: 109.8
C5-N6-N7: 113.9
N6-N7-N8: 174.2

CP(C)CN=[N+]=[N-]

bond: length (Å)
C1-P2: 1.833
P2-C3: 1.833
P2-C4: 1.843
C4-N5: 1.480
N5=N6: 1.233
N6=N7: 1.135

angle: value (degrees)
C1-P2-C3: 99.8
C1-P2-C4: 99.5
C3-P2-C4: 99.5
P2-C4-N5: 112.6
C4-N5-N6: 113.5
N5-N6-N7: 174.4

CS(=O)(=O)CN=[N+]=[N-]

bond: length (Å)
C1-S2: 1.763
S2=O3: 1.432
S2=O4: 1.434
S2-C5: 1.795
C5-N6: 1.451
N6=N7: 1.245
N7=N8: 1.129

angle: value (degrees)
C1-S2-O3: 109.2
C1-S2-O4: 108.3
C1-S2-C5: 103.5
O3-S2-O4: 120.8
O3-S2-C5: 107.0
O4-S2-C5: 106.6
S2-C5-N6: 112.2
C5-N6-N7: 114.2
N6-N7-N8: 172.1